Calculated positions (Å), a relaxed molecule. Atoms in no particular order

atom x y z
C1 -2.343 0.314 0.795
H2 -4.026 1.985 -1.451
C3 2.838 -0.801 0.693
H4 0.787 0.671 1.811
H5 -0.265 -3.142 0.937
H6 1.592 3.145 0.195
H7 3.463 -1.194 -0.107
O8 1.614 -1.559 0.746
H9 2.117 1.447 -1.582
H10 -1.259 -1.657 -2.334
H11 -4.038 2.173 0.200
C12 -1.154 -1.551 -0.195
N13 -3.483 1.933 -0.605
H14 3.315 -0.976 1.656
H15 -0.446 -3.496 -0.795
C16 -0.212 -2.724 -0.069
H17 1.978 1.888 2.330
H18 3.483 1.200 0.477
C19 -1.554 -0.822 0.922
C20 -1.570 -1.113 -1.452
C21 -2.752 0.752 -0.465
H22 -0.021 2.398 0.215
C23 1.554 1.367 1.473
C24 1.195 -2.239 -0.316
C25 1.630 1.128 -0.664
H26 0.875 0.380 -0.902
S27 2.003 -2.474 -1.716
H28 -2.664 0.350 -2.574
C29 -2.358 0.021 -1.589
C30 1.048 2.205 0.279
C31 2.531 0.664 0.504
H32 -1.238 -1.142 1.907
H33 -2.638 0.868 1.676

SMILES: Nc1ccc(CC(=S)OCC2CCC2)cc1